**Electron affinities of radicals, computed (isolated molecules, 298.15 K, ±0.5 kcal/mol)**

radical: anion; electron affinity (kcal/mol)
COc1ccc([CH]C=O)cc1: COc1ccc([CH-]C=O)cc1; 45.7
CP(C)C(=O)[CH]C=O: CP(C)C(=O)[CH-]C=O; 71.4